## Bonds broken and formed, calculated (gas phase, 298.15 K, bond dissociation enthalpies in kJ/mol, ±2 kJ/mol)

NC(=O)C1CC(=O)NC1=O + methane (C) -> CC1C(=O)NC(=O)C1C(N)=O + hydrogen ([H][H]); broken C-H in NC(=O)C1CC(=O)NC1=O 403.1, C-H in methane (C) 438.0; formed C-C in CC1C(=O)NC(=O)C1C(N)=O 362.2, H-H in hydrogen ([H][H]) 435.4; ΔH 841.1 - 797.6 = 43.5 kJ/mol

NCC1C(=O)NC(=O)C1CCO + hydrogen peroxide (OO) -> O=C1NC(=O)C(CCO)C1CO + hydroxylamine (NO); broken C-N in NCC1C(=O)NC(=O)C1CCO 368.9, O-O in hydrogen peroxide (OO) 209.5; formed C-O in O=C1NC(=O)C(CCO)C1CO 401.8, N-O in hydroxylamine (NO) 265.9; ΔH 578.4 - 667.7 = -89.3 kJ/mol